Computed deprotonation enthalpies (isolated molecules, 298.15 K, ±2 kJ/mol)

**CC(C)(C)CNC(=O)C(N)Cc1ccccc1**

{"ion_formed": "CC(C)(C)C[N-]C(=O)C(N)Cc1ccccc1", "atom": "N", "deprotonation_enthalpy_kj_per_mol": 1478.7}
{"ion_formed": "CC(C)(C)CNC(=O)[C-](N)Cc1ccccc1", "atom": "C", "deprotonation_enthalpy_kj_per_mol": 1556.3}
{"ion_formed": "CC(C)(C)CNC(=O)C([NH-])Cc1ccccc1", "atom": "N", "deprotonation_enthalpy_kj_per_mol": 1562.6}

**CC(O)c1ccc(Cl)cc1**

{"ion_formed": "CC([O-])c1ccc(Cl)cc1", "atom": "O", "deprotonation_enthalpy_kj_per_mol": 1523.7}